# Electron affinities of radicals (computed, isolated molecules, 298.15 K, machine-learned potential, ±0.019 eV)

radical	anion	electron affinity (eV)
N#C[CH]C1=CCC1	N#C[CH-]C1=CCC1	1.735